Calculated reaction enthalpies from bond strengths (isolated molecules, 298.15 K, bond dissociation enthalpies in kJ/mol, ±2 kJ/mol)

COCC1C=CC([Si](C)(C)C)C=C1 + CCl (chloromethane) -> C[Si](C)(C)C + COCC1C=CC(Cl)C=C1: ΔH -12.5 kJ/mol
  broken: Si-C in COCC1C=CC([Si](C)(C)C)C=C1 282.2, C-Cl in CCl (chloromethane) 349.7
  formed: Si-C in C[Si](C)(C)C 389.1, C-Cl in COCC1C=CC(Cl)C=C1 255.3

ON=Cc1nnsc1Cl + Cl (hydrogen chloride) -> ClCl (chlorine) + ON=Cc1csnn1: ΔH 88.7 kJ/mol
  broken: Cl-C in ON=Cc1nnsc1Cl 397.1, Cl-H in Cl (hydrogen chloride) 431.1
  formed: Cl-Cl in ClCl (chlorine) 242.0, C-H in ON=Cc1csnn1 497.5